# Computed reaction energies (isolated molecules, 298.15 K, ±3 kJ/mol)

| reaction | type | ΔH (kJ/mol) | Gibbs energy of reaction (kJ/mol) |
| --- | --- | --- | --- |
| CP(C)c1nc([N+](=O)[O-])c(F)[nH]1 + water, O = CP(C)c1ncc(F)[nH]1 + nitric acid, O[N+](=O)[O-] | reverse of the nitration of the aromatic ring with nitric acid | 106 | 101 |
| CP(C)c1nc(Cl)cc(NO)n1 + hydrogen chloride, Cl = CP(C)c1nccc(NO)n1 + chlorine, ClCl | reverse of the chlorination of the aromatic ring | 131 | 128 |
| CP(CCl)c1ncccc1Nc1cc2ccccc2nn1 + hydrogen chloride, Cl = CP(C)c1ncccc1Nc1cc2ccccc2nn1 + chlorine, ClCl | reverse of the chlorination of a saturated carbon | 113 | 108 |
| CP(C)c1ncc(Cl)nn1 + hydrogen chloride, Cl = CP(C)c1nccnn1 + chlorine, ClCl | reverse of the chlorination of the aromatic ring | 120 | 117 |